Distorted molecules: calculated forces (eV/Å, ±0.009) and positions (Å); atoms in the order of the SMILES, hydrogens last

C=C/C=C(/CN)C(=O)C#CC

Energy above the relaxed shape: 2.022 eV

22
forces, positions
C -1.367 -2.102 1.925 -1.024 3.042 -0.046
C 1.781 2.275 -2.082 -0.606 1.742 0.141
C -3.026 -0.097 2.815 0.465 1.204 -0.791
C 2.907 -1.806 -1.953 1.014 0.000 -0.768
C -7.921 4.850 -3.891 2.099 -0.367 -1.879
N 0.714 -2.575 2.642 1.663 -1.371 -2.862
C -5.826 7.851 0.455 0.925 -1.146 0.183
O 5.464 -6.965 -0.233 1.647 -2.010 0.147
C -2.546 -1.282 2.926 -0.138 -1.014 1.168
C 0.508 -0.210 -1.631 -1.022 -1.191 2.028
C 3.184 4.576 -0.127 -2.163 -1.413 3.020
H 0.277 0.328 -0.391 -0.778 3.621 -0.905
H 1.103 -0.165 -1.025 -1.804 3.422 0.677
H -0.543 -0.484 0.746 -0.844 1.196 1.006
H 0.768 1.094 -1.549 0.684 1.888 -1.535
H 0.379 -1.445 1.014 2.169 0.619 -2.486
H 5.982 -1.780 2.654 2.945 -0.588 -1.505
H -0.490 0.576 -0.079 0.729 -1.232 -3.190
H 0.225 1.265 -1.755 1.566 -2.236 -2.224
H -1.173 -0.601 -0.326 -1.598 -1.404 3.980
H -1.127 -2.689 -0.372 -2.798 -2.166 2.774
H 0.725 -0.616 0.238 -2.813 -0.497 2.981

c1cc([C@H]2CC[C@H]([C@@H]3CO3)C2)ccn1

Energy above the relaxed shape: 0.384 eV

29
forces, positions
C -0.058 -0.010 0.066 -3.305 -0.595 1.336
C -0.044 0.069 -0.461 -2.061 -0.467 0.736
C -0.530 0.305 -2.400 -0.909 -0.526 1.521
C 0.005 -0.015 0.177 0.460 -0.394 0.916
C -0.032 0.018 -0.008 0.818 -1.569 -0.025
C -0.013 -0.019 0.001 1.697 -0.942 -1.102
C -0.016 -0.023 0.010 0.991 0.387 -1.368
C -0.013 0.014 -0.019 1.804 1.369 -2.150
C 0.018 -0.013 0.003 1.192 2.313 -3.083
O 0.003 0.017 0.009 1.878 1.151 -3.560
C -0.030 -0.009 -0.004 0.639 0.881 0.043
C 5.344 -0.353 4.240 -1.176 -0.713 2.819
C -2.286 -0.089 0.011 -2.381 -0.839 3.395
N -0.570 -0.020 -0.053 -3.484 -0.779 2.650
H 0.008 -0.002 0.001 -4.205 -0.547 0.738
H -0.063 0.002 -0.055 -1.996 -0.317 -0.334
H 0.000 -0.003 0.031 1.182 -0.368 1.732
H 0.000 -0.005 -0.002 -0.093 -1.958 -0.483
H 0.008 -0.015 0.006 1.292 -2.390 0.510
H -0.008 0.010 0.012 1.799 -1.555 -1.995
H 0.017 0.000 0.005 2.698 -0.747 -0.709
H 0.010 0.010 0.003 0.074 0.184 -1.930
H 0.010 0.000 0.007 2.754 1.647 -1.702
H -0.003 -0.010 -0.002 1.682 3.253 -3.299
H -0.007 0.001 0.001 0.118 2.292 -3.219
H -0.010 0.003 0.000 -0.246 1.514 0.052
H 0.005 0.002 0.008 1.464 1.478 0.435
H -1.937 0.121 -1.523 -0.242 -0.772 3.552
H 0.192 0.013 -0.063 -2.532 -0.986 4.457